Proton affinities (computed, gas phase, 298.15 K, machine-learned potential, ±2 kJ/mol)

OCCC=Cc1cccc(CCl)c1

{"ion_formed": "[OH2+]CCC=Cc1cccc(CCl)c1", "atom": "O", "proton_affinity_kj_per_mol": 813}

N#Cc1ccc(C2OC2C(N)=O)cc1

{"ion_formed": "N#Cc1ccc(C2OC2C(N)=[OH+])cc1", "atom": "O", "proton_affinity_kj_per_mol": 851}
{"ion_formed": "[NH+]#Cc1ccc(C2OC2C(N)=O)cc1", "atom": "N", "proton_affinity_kj_per_mol": 812}

CSc1ccncc1S

{"ion_formed": "CSc1cc[nH+]cc1S", "atom": "N", "proton_affinity_kj_per_mol": 932}
{"ion_formed": "C[SH+]c1ccncc1S", "atom": "S", "proton_affinity_kj_per_mol": 813}

COCC1CCO1

{"ion_formed": "COCC1CC[OH+]1", "atom": "O", "proton_affinity_kj_per_mol": 866}
{"ion_formed": "C[OH+]CC1CCO1", "atom": "O", "proton_affinity_kj_per_mol": 853}

N#Cc1cnccc1C=O

{"ion_formed": "N#Cc1c[nH+]ccc1C=O", "atom": "N", "proton_affinity_kj_per_mol": 856}
{"ion_formed": "[NH+]#Cc1cnccc1C=O", "atom": "N", "proton_affinity_kj_per_mol": 800}
{"ion_formed": "N#Cc1cnccc1C=[OH+]", "atom": "O", "proton_affinity_kj_per_mol": 768}

C=CC(OC=N)c1ccc(C(F)(F)F)cc1

{"ion_formed": "C=CC(OC=[NH2+])c1ccc(C(F)(F)F)cc1", "atom": "N", "proton_affinity_kj_per_mol": 921}
{"ion_formed": "C=CC([OH+]C=N)c1ccc(C(F)(F)F)cc1", "atom": "O", "proton_affinity_kj_per_mol": 772}